# Computed enthalpies of homolysis (gas phase, 298.15 K, some bonds left out, machine-learned potential, ±0.02 eV)

## CN1CC2SCC3CCNCC32C1

bond	radicals formed	enthalpy of homolysis (eV)
C-N	[CH3] + C1CC2CSC3C[N]CC23CN1	3.345
C-H	CN1[CH]C23CNCCC2CSC3C1 + [H]	3.849
C-H	CN1[CH]C2SCC3CCNCC32C1 + [H]	3.924
C-H	CN1CC2SCC3CCN[CH]C32C1 + [H]	3.962
C-H	[CH2]N1CC2SCC3CCNCC32C1 + [H]	3.973
C-H	CN1CC2S[CH]C3CCNCC32C1 + [H]	4.004
C-H	CN1C[C]2SCC3CCNCC23C1 + [H]	4.047
C-H	CN1CC2SCC3C[CH]NCC32C1 + [H]	4.070
N-H	CN1CC2SCC3CC[N]CC32C1 + [H]	4.166
C-H	CN1CC2SC[C]3CCNCC32C1 + [H]	4.172
C-H	CN1CC2SCC3[CH]CNCC32C1 + [H]	4.281

## CCC(CC1CC1)=NC

bond	radicals formed	enthalpy of homolysis (eV)
C-N	CCC(=[N])CC1CC1 + [CH3]	3.095
C-C	[CH3] + [CH2]C(CC1CC1)=NC	3.428
C-C	CC[C]=NC + [CH2]C1CC1	3.585
C-C	[CH2]C + CN=[C]CC1CC1	3.709
C-H	CCC([CH]C1CC1)=NC + [H]	3.739
C-H	[CH2]N=C(CC)CC1CC1 + [H]	3.805
C-C	[CH2]C(CC)=NC + [CH]1CC1	3.809
C-H	C[CH]C(CC1CC1)=NC + [H]	3.814
C-H	[CH2]CC(CC1CC1)=NC + [H]	4.404
C-H	CCC(C[C]1CC1)=NC + [H]	4.602
C-H	CCC(CC1[CH]C1)=NC + [H]	4.717

## C[Si](C)(C)C(O)CCN

bond	radicals formed	enthalpy of homolysis (eV)
C-Si	C[Si](C)C + NCC[CH]O	3.470
C-C	[CH2]C(O)[Si](C)(C)C + [CH2]N	3.566
C-C	C[Si](C)(C)[CH]O + [CH2]CN	3.630
C-H	C[Si](C)(C)[C](O)CCN + [H]	3.768
C-N	[CH2]CC(O)[Si](C)(C)C + [NH2]	3.813
C-O	C[Si](C)(C)[CH]CCN + [OH]	3.983
C-H	C[Si](C)(C)C(O)C[CH]N + [H]	4.009
C-Si	[CH3] + C[Si](C)C(O)CCN	4.020
O-H	C[Si](C)(C)C([O])CCN + [H]	4.170
C-H	C[Si](C)(C)C(O)[CH]CN + [H]	4.254
N-H	C[Si](C)(C)C(O)CC[NH] + [H]	4.349
C-H	[CH2][Si](C)(C)C(O)CCN + [H]	4.389

## COc1cnccc1SC

bond	radicals formed	enthalpy of homolysis (eV)
C-O	[CH3] + CSc1ccncc1[O]	2.587
C-S	COc1cnccc1[S] + [CH3]	2.988
C-S	COc1[c]ccnc1 + C[S]	3.669
C-H	[CH2]Sc1ccncc1OC + [H]	4.117
C-H	[CH2]Oc1cnccc1SC + [H]	4.170
C-O	C[O] + CSc1[c]cncc1	4.284
C-H	COc1[c]nccc1SC + [H]	4.555
C-H	COc1cn[c]cc1SC + [H]	4.664
C-H	COc1cnc[c]c1SC + [H]	4.862

## CN(C)C(Cl)NC(=O)c1ccccc1

bond	radicals formed	enthalpy of homolysis (eV)
C-N	C[N]C + O=C(N[CH]Cl)c1ccccc1	3.475
C-Cl	CN(C)[CH]NC(=O)c1ccccc1 + [Cl]	3.489
C-N	[CH3] + C[N]C(Cl)NC(=O)c1ccccc1	3.530
C-N	CN(C)[CH]Cl + [NH]C(=O)c1ccccc1	3.980
C-H	[CH2]N(C)C(Cl)NC(=O)c1ccccc1 + [H]	4.131
C-H	CN(C)[C](Cl)NC(=O)c1ccccc1 + [H]	4.187
C-C	CN(C)C(Cl)N[C]=O + [c]1ccccc1	4.413
C-H	CN(C)C(Cl)NC(=O)c1[c]cccc1 + [H]	4.806
C-H	CN(C)C(Cl)NC(=O)c1cc[c]cc1 + [H]	4.898
C-H	CN(C)C(Cl)NC(=O)c1c[c]ccc1 + [H]	4.899

## CCC(N)C(=O)NCO

bond	radicals formed	enthalpy of homolysis (eV)
C-C	[CH2]C + N[CH]C(=O)NCO	3.275
C-H	CC[C](N)C(=O)NCO + [H]	3.538
C-N	CC[CH]C(=O)NCO + [NH2]	3.562
C-C	CC[CH]N + O=[C]NCO	3.654
C-C	[CH3] + [CH2]C(N)C(=O)NCO	3.903
C-H	CCC(N)C(=O)N[CH]O + [H]	3.975
C-O	[CH2]NC(=O)C(N)CC + [OH]	3.993
C-N	CCC(N)[C]=O + [NH]CO	4.284
C-H	C[CH]C(N)C(=O)NCO + [H]	4.306
C-N	CCC(N)C([NH])=O + [CH2]O	4.319
N-H	CCC([NH])C(=O)NCO + [H]	4.337
C-H	[CH2]CC(N)C(=O)NCO + [H]	4.369
O-H	CCC(N)C(=O)NC[O] + [H]	4.652
N-H	CCC(N)C(=O)[N]CO + [H]	4.843